A relaxed molecule: computed positions (pm); atoms in no particular order

atom x y z
H1 -74.5 -153.1 -19.1
B2 180.4 -36.4 -68.3
H3 335.6 -141.9 -22.0
O4 223.0 -14.1 -195.1
H5 -229.8 -91.2 163.9
H6 115.1 199.0 33.1
H7 -112.9 93.9 -113.4
H8 154.8 34.3 -242.9
H9 -323.7 90.1 40.9
O10 254.5 -110.1 18.2
O11 -251.9 38.8 3.7
H12 -146.6 64.9 181.0
O13 -19.5 79.7 -134.3
C14 41.8 26.4 -18.4
C15 -173.1 -14.4 111.1
H16 9.8 -121.1 132.4
C17 -47.6 -75.0 52.1
O18 64.6 130.1 77.2

Bonds of each atom but hydrogen, with their lengths:
B2: O4 135.6, O10 135.7, C14 160.1
O4: B2 135.6, H8 96.3
O10: B2 135.7, H3 95.9
O11: H9 95.8, C15 143.4
O13: H7 96.8, C14 141.5
C14: B2 160.1, O13 141.5, C17 152.5, O18 142.9
C15: H5 109.1, O11 143.4, H12 109.0, C17 151.3
C17: H1 109.1, C14 152.5, C15 151.3, H16 108.9
O18: H6 96.1, C14 142.9

SMILES: OCCC(O)(O)B(O)O

Atoms in the order of the SMILES: O11, C15, C17, C14, O13, O18, B2, O10, O4